Heats of reaction, computed (isolated molecules, 298.15 K, from a machine-learned potential, ±3 kJ/mol)

reaction: ΔH (kJ/mol)
Oc1cscc1C(F)(F)F + chlorine, ClCl -> Oc1c(C(F)(F)F)csc1Cl + hydrogen chloride, Cl: -109
Oc1cscc1C1CC1 + nitric acid, O[N+](=O)[O-] -> O=[N+]([O-])c1scc(O)c1C1CC1 + water, O: -108
Oc1cscc1Cc1ccccc1 + chlorine, ClCl -> Oc1csc(Cl)c1Cc1ccccc1 + hydrogen chloride, Cl: -110
Oc1cscc1Cl + nitric acid, O[N+](=O)[O-] -> O=[N+]([O-])c1scc(Cl)c1O + water, O: -124
Sc1ccsc1 + nitric acid, O[N+](=O)[O-] -> O=[N+]([O-])c1sccc1S + water, O: -117
Sc1cscc1C1CC1 + chlorine, ClCl -> Sc1csc(Cl)c1C1CC1 + hydrogen chloride, Cl: -103